Conformers (calculated, isolated molecules, atoms numbered as in the SMILES, hydrogens last, ±0.004 eV)

S[C@@H]1C[C@H]1CCl:

conformer,shape,relative energy (eV)
1,H7-S1-C2-C3 145°; C3-C4-C5-Cl6 151°,0.000
2,H7-S1-C2-C3 -72°; C3-C4-C5-Cl6 150°,0.019
3,H7-S1-C2-C3 -75°; C3-C4-C5-Cl6 -82°,0.021
4,H7-S1-C2-C3 148°; C3-C4-C5-Cl6 37°,0.046
5,H7-S1-C2-C3 33°; C3-C4-C5-Cl6 -82°,0.109

S[C@@H]1C[C@H]1Cc1ccccc1:

conformer,shape,relative energy (eV)
1,H12-S1-C2-C3 142°; C3-C4-C5-C6 154°; C4-C5-C6-C7 84°,0.000
2,H12-S1-C2-C3 -71°; C3-C4-C5-C6 156°; C4-C5-C6-C7 91°,0.015
3,H12-S1-C2-C3 -71°; C3-C4-C5-C6 153°; C4-C5-C6-C7 83°,0.015
4,H12-S1-C2-C3 143°; C3-C4-C5-C6 -86°; C4-C5-C6-C7 91°,0.018
5,H12-S1-C2-C3 -74°; C3-C4-C5-C6 -86°; C4-C5-C6-C7 90°,0.019